**Calculated heats of reaction (isolated molecules, 298.15 K, ±0.03 eV)**

reaction: type, reaction enthalpy (eV), Gibbs energy of reaction (eV)
CNC12OCCCC1CS2 + ClCl → CNC12OCC(Cl)CC1CS2 + Cl: chlorination of a saturated carbon, -1.319, -1.294
CNC12OCCCC1CS2 + ClCl → CNC12OCCC(Cl)C1CS2 + Cl: chlorination of a saturated carbon, -1.375, -1.365
CNC1C(B(O)O)CCC1(O)N(O)C=O + O → CNC1C(B(O)O)CCC1(O)NO + O=CO: hydrolysis of the C(=O)-N bond, 0.146, 0.071
CNC1C(B(O)O)CCC1(O)N(O)C=O → CNC1=C(N(O)C=O)CCC1B(O)O + O: loss of water, 0.549, -0.030